Distorted molecules: computed positions (bohr), relaxed positions (bohr), forces (hartree/bohr, ±0.00018) and work on the way back, half of force times distance (hartree); atoms in the order of the SMILES, hydrogens last

O=C1NC(=O)[C@@H](C(F)F)[C@@H]1[SiH3]

atom x y z x0 y0 z0 Fx Fy Fz work
O1 -3.934 -3.450 0.697 -4.033 -3.389 0.618 -0.0726 -0.0314 -0.0053 0.0028
C2 -2.876 -1.622 0.041 -2.686 -1.661 0.011 0.1394 0.0037 0.0417 0.0125
N3 -3.206 0.275 -1.628 -3.342 0.206 -1.717 -0.1732 -0.0500 -0.0412 0.0153
C4 -1.508 2.002 -2.122 -1.545 2.051 -2.057 0.0114 0.1296 -0.0405 0.0016
O5 -1.602 4.092 -3.468 -1.717 3.876 -3.404 -0.0044 -0.1042 0.0531 0.0132
C6 0.462 1.443 -0.290 0.705 1.367 -0.392 0.1171 -0.0556 -0.0607 0.0194
C7 1.007 3.499 1.449 1.195 3.501 1.443 0.1364 -0.0093 -0.0486 0.0130
F8 -0.572 3.387 3.118 -0.792 3.741 3.050 -0.1033 0.0354 0.1021 0.0142
F9 3.334 2.771 2.762 3.252 2.948 2.868 -0.0120 0.0020 -0.0126 0.0000
C10 -0.123 -1.296 0.922 -0.019 -1.133 0.890 -0.0022 0.0743 0.0421 0.0053
Si11 2.074 -3.842 0.243 2.135 -3.850 0.041 -0.0073 0.0153 -0.0844 0.0082
H12 -5.180 -0.012 -2.163 -5.037 0.245 -2.584 0.0474 0.0306 -0.0121 0.0099
H13 2.446 1.364 -1.556 2.364 1.236 -1.610 -0.0497 -0.0018 0.0288 0.0014
H14 1.758 5.285 0.600 1.494 5.307 0.508 -0.0310 -0.0060 0.0080 0.0037
H15 0.106 -1.056 3.084 -0.055 -0.968 2.943 -0.0162 -0.0026 -0.0301 0.0033
H16 1.940 -3.768 -2.791 1.996 -4.202 -2.723 0.0002 -0.0100 0.0291 0.0032
H17 1.449 -6.194 1.226 1.360 -6.163 1.367 -0.0101 -0.0293 0.0155 0.0011
H18 4.597 -3.152 0.573 4.725 -3.115 0.749 0.0301 0.0093 0.0150 0.0034

Sum of the work: 0.1315 hartree. Energy above the relaxed shape: 0.1344 hartree

NC(=O)/C=C\C=N/c1ccncc1

atom x y z x0 y0 z0 Fx Fy Fz work
N1 6.148 1.946 5.929 6.165 1.796 5.932 0.0188 -0.1503 0.0128 0.0115
C2 4.701 0.216 4.531 4.701 0.216 4.531 0.0038 0.0256 0.0041 0.0000
O3 4.829 -2.071 4.739 4.829 -2.071 4.739 0.0064 0.0109 0.0054 0.0000
C4 2.990 1.562 2.744 2.990 1.562 2.744 -0.0015 -0.0029 -0.0016 0.0000
C5 1.193 0.486 1.311 1.193 0.486 1.311 -0.0001 0.0000 0.0002 0.0000
C6 0.529 -2.204 1.265 0.529 -2.204 1.265 -0.0001 0.0003 -0.0003 0.0000
N7 -1.141 -3.176 -0.192 -1.141 -3.176 -0.192 -0.0001 -0.0002 -0.0002 0.0000
C8 -2.395 -1.695 -1.997 -2.395 -1.695 -1.997 0.0006 -0.0001 0.0004 0.0000
C9 -1.238 -1.021 -4.265 -1.238 -1.021 -4.265 -0.0004 0.0000 0.0001 0.0000
C10 -2.628 0.339 -6.026 -2.628 0.339 -6.026 -0.0007 0.0001 0.0001 0.0000
N11 -5.025 1.060 -5.695 -5.025 1.060 -5.695 0.0005 -0.0001 0.0002 0.0000
C12 -6.107 0.381 -3.515 -6.107 0.381 -3.515 -0.0005 0.0000 -0.0004 0.0000
C13 -4.907 -0.996 -1.635 -4.907 -0.996 -1.635 -0.0001 -0.0001 0.0005 0.0000
H14 7.290 1.026 7.250 7.290 1.026 7.250 -0.0156 0.0233 -0.0181 0.0000
H15 5.950 3.675 5.885 5.950 3.675 5.885 -0.0116 0.0929 -0.0025 0.0000
H16 3.227 3.590 2.612 3.227 3.590 2.612 0.0003 0.0002 0.0003 0.0000
H17 0.090 1.709 0.098 0.090 1.709 0.098 -0.0002 0.0000 -0.0002 0.0000
H18 1.489 -3.446 2.574 1.489 -3.446 2.574 -0.0002 0.0001 -0.0001 0.0000
H19 0.693 -1.562 -4.643 0.693 -1.562 -4.643 0.0003 -0.0001 0.0000 0.0000
H20 -1.766 0.886 -7.797 -1.766 0.886 -7.797 0.0002 0.0000 -0.0003 0.0000
H21 -8.051 0.966 -3.261 -8.051 0.966 -3.261 0.0002 0.0000 0.0000 0.0000
H22 -5.888 -1.516 0.079 -5.888 -1.516 0.079 0.0002 0.0001 -0.0003 0.0000

Sum of the work: 0.0115 hartree. Energy above the relaxed shape: 0.0108 hartree

C=C[C@@H](C=O)/C=C/Oc1ccccc1

atom x y z x0 y0 z0 Fx Fy Fz work
C1 4.161 5.466 2.148 4.181 5.472 2.145 0.0444 0.0088 -0.0283 0.0005
C2 2.416 5.499 3.874 2.370 5.428 3.890 -0.0387 -0.0180 0.0174 0.0017
C3 0.007 3.937 3.682 -0.021 3.913 3.688 0.0014 0.0160 -0.0087 -0.0002
C4 -2.278 5.353 4.726 -2.289 5.355 4.709 -0.0059 -0.0186 -0.0180 0.0002
O5 -2.227 7.473 5.487 -2.222 7.475 5.535 -0.0020 0.0154 0.0092 0.0002
C6 -0.544 3.017 1.074 -0.620 3.013 1.070 -0.0101 -0.0045 -0.0147 0.0004
C7 -1.065 0.596 0.496 -1.046 0.591 0.546 0.0132 0.0188 0.0372 0.0010
O8 -1.845 -0.166 -1.761 -1.815 -0.159 -1.798 -0.0004 -0.0180 -0.0286 0.0005
C9 -1.147 -2.588 -2.570 -1.156 -2.558 -2.548 0.0032 0.0104 0.0090 0.0002
C10 1.016 -3.847 -1.720 1.002 -3.775 -1.675 0.0130 0.0431 0.0364 0.0023
C11 1.548 -6.227 -2.529 1.548 -6.194 -2.555 -0.0018 -0.0246 -0.0189 -0.0002
C12 -0.073 -7.360 -4.350 -0.019 -7.368 -4.299 0.0338 -0.0118 0.0235 0.0016
C13 -2.167 -6.113 -5.182 -2.156 -6.108 -5.180 -0.0050 0.0030 -0.0078 0.0000
C14 -2.693 -3.704 -4.319 -2.735 -3.706 -4.307 -0.0109 0.0045 -0.0017 0.0002
H15 4.050 4.384 0.402 4.029 4.403 0.409 -0.0035 0.0010 0.0053 0.0001
H16 5.908 6.573 2.372 5.867 6.589 2.421 -0.0107 -0.0055 -0.0003 0.0002
H17 2.587 6.583 5.568 2.570 6.538 5.595 0.0027 0.0067 0.0068 -0.0001
H18 0.071 2.290 4.830 0.120 2.244 4.916 0.0072 -0.0181 0.0172 0.0013
H19 -4.083 4.230 4.592 -4.077 4.280 4.637 0.0086 0.0062 0.0039 0.0003
H20 -0.690 4.438 -0.392 -0.758 4.406 -0.423 0.0011 -0.0001 -0.0021 0.0000
H21 -0.952 -0.811 1.989 -0.899 -0.899 1.945 -0.0002 -0.0044 -0.0028 0.0002
H22 2.277 -2.837 -0.311 2.256 -2.842 -0.361 -0.0165 -0.0158 -0.0199 0.0007
H23 3.225 -7.219 -1.810 3.224 -7.145 -1.881 -0.0103 0.0048 -0.0061 0.0004
H24 0.432 -9.238 -4.979 0.419 -9.243 -4.975 -0.0048 0.0005 -0.0027 0.0000
H25 -3.400 -6.977 -6.537 -3.385 -7.002 -6.544 -0.0037 -0.0025 -0.0041 0.0000
H26 -4.338 -2.707 -4.962 -4.387 -2.700 -4.956 -0.0042 0.0029 -0.0013 0.0001

Sum of the work: 0.0116 hartree. Energy above the relaxed shape: 0.0116 hartree

N[C@@H](C[SiH3])CC=O

atom x y z x0 y0 z0 Fx Fy Fz work
N1 1.692 2.722 -1.973 1.692 2.722 -1.973 0.0012 0.0007 0.0022 0.0000
C2 0.274 1.092 -0.247 0.274 1.092 -0.247 0.0087 0.0070 -0.0089 0.0000
C3 -1.993 -0.005 -1.654 -1.993 -0.005 -1.654 0.0273 0.0172 -0.0037 0.0000
Si4 -3.850 -1.747 0.593 -4.275 -1.907 0.270 -0.0852 -0.0341 -0.0642 0.0312
C5 2.037 -0.987 0.664 2.037 -0.987 0.664 0.0007 0.0009 -0.0004 0.0000
C6 4.254 -0.064 2.174 4.254 -0.064 2.174 0.0006 -0.0001 0.0008 0.0000
O7 4.623 2.117 2.739 4.623 2.117 2.739 -0.0004 0.0001 -0.0002 0.0000
H8 0.515 4.009 -2.760 0.515 4.009 -2.760 0.0002 -0.0003 0.0001 0.0000
H9 3.008 3.697 -0.983 3.008 3.697 -0.983 0.0005 0.0007 -0.0004 0.0000
H10 -0.403 2.128 1.419 -0.403 2.128 1.419 0.0001 0.0008 0.0005 0.0000
H11 -3.083 1.551 -2.473 -3.083 1.551 -2.473 -0.0027 -0.0027 0.0036 0.0000
H12 -1.318 -1.128 -3.251 -1.318 -1.128 -3.251 -0.0022 -0.0025 0.0032 0.0000
H13 -6.405 -2.711 -1.341 -6.405 -2.711 -1.341 0.0362 0.0133 0.0292 0.0000
H14 -3.078 -4.191 1.344 -3.078 -4.191 1.344 0.0166 -0.0168 0.0139 0.0000
H15 -5.261 -0.373 2.384 -5.261 -0.373 2.384 -0.0024 0.0167 0.0241 0.0000
H16 1.046 -2.362 1.850 1.046 -2.362 1.850 0.0011 -0.0008 0.0006 0.0000
H17 2.773 -2.045 -0.954 2.773 -2.045 -0.954 -0.0003 0.0000 -0.0001 0.0000
H18 5.590 -1.543 2.792 5.590 -1.543 2.792 0.0000 -0.0001 -0.0002 0.0000

Sum of the work: 0.0312 hartree. Energy above the relaxed shape: 0.0372 hartree